## Enthalpies of homolysis of Nc1ccc2nc(N)[nH]c2c1, calculated (gas phase, 298.15 K, ±2 kJ/mol)

{"bond": "N-H", "radicals_formed": "NC1=Nc2ccc(N)cc2[N]1 + [H]", "enthalpy_of_homolysis_kj_per_mol": 340}
{"bond": "N-H", "radicals_formed": "[NH]c1nc2ccc(N)cc2[nH]1 + [H]", "enthalpy_of_homolysis_kj_per_mol": 347}
{"bond": "N-H", "radicals_formed": "[NH]c1ccc2nc(N)[nH]c2c1 + [H]", "enthalpy_of_homolysis_kj_per_mol": 363}
{"bond": "C-N", "radicals_formed": "[NH2] + Nc1nc2cc[c]cc2[nH]1", "enthalpy_of_homolysis_kj_per_mol": 430}
{"bond": "C-N", "radicals_formed": "Nc1ccc2n[c][nH]c2c1 + [NH2]", "enthalpy_of_homolysis_kj_per_mol": 464}
{"bond": "C-H", "radicals_formed": "Nc1[c]cc2nc(N)[nH]c2c1 + [H]", "enthalpy_of_homolysis_kj_per_mol": 475}
{"bond": "C-H", "radicals_formed": "Nc1[c]c2[nH]c(N)nc2cc1 + [H]", "enthalpy_of_homolysis_kj_per_mol": 477}
{"bond": "C-H", "radicals_formed": "Nc1c[c]c2nc(N)[nH]c2c1 + [H]", "enthalpy_of_homolysis_kj_per_mol": 478}